Geometry and vibrations of OC[C@@H](N[C@@H]1CCC[C@H]2CCC[C@H]3CCC[C@@]231)c1cncnn1, C18H28N4O, calculated (isolated molecules, Å, at the energy minimum)

Vibrational wavenumbers, cm⁻¹: 32, 58, 63, 73, 82, 101, 140, 160, 170, 187, 190, 201, 218, 264, 289, 299, 328, 333, 343, 367, 374, 384, 402, 419, 457, 483, 511, 530, 542, 567, 585, 616, 643, 651, 682, 712, 723, 777, 787, 792, 812, 830, 840, 863, 866, 894, 903, 908, 913, 923, 944, 952, 968, 979, 994, 1003, 1007, 1026, 1033, 1039, 1054, 1056, 1073, 1082, 1088, 1095, 1117, 1119, 1138, 1154, 1166, 1171, 1174, 1185, 1196, 1202, 1206, 1234, 1251, 1252, 1254, 1271, 1275, 1283, 1293, 1295, 1312, 1314, 1325, 1334, 1343, 1348, 1363, 1369, 1369, 1374, 1383, 1386, 1388, 1396, 1401, 1404, 1407, 1410, 1440, 1464, 1485, 1490, 1493, 1495, 1496, 1501, 1503, 1507, 1509, 1516, 1528, 1558, 1612, 2972, 2999, 3009, 3016, 3018, 3020, 3023, 3023, 3024, 3033, 3050, 3056, 3059, 3063, 3065, 3068, 3071, 3077, 3082, 3096, 3102, 3118, 3122, 3136, 3157, 3212, 3550, 3725
Zero-point energy: 284.6 kcal/mol
Entropy at 298.15 K (vibrations below 60 cm^-1 counted as 60): 597.9 J/(mol K)
Rotational constants (GHz): 0.394, 0.240, 0.186

51
C18H28N4O
C -2.716 0.683 -3.607
H 2.971 -0.853 -0.330
H -0.363 -0.144 -2.269
C -0.350 -0.790 0.580
H 1.006 0.647 -3.021
C 0.688 0.102 -2.132
H -0.978 1.140 0.932
C -0.195 -1.861 1.668
H -1.180 -2.269 1.885
H -3.208 1.024 0.916
C -2.697 0.157 0.485
C 1.507 -1.188 -1.901
N -2.534 1.804 -2.889
C 1.594 0.465 1.569
H 3.162 1.723 2.306
H 0.398 -2.691 1.281
H -3.444 -1.096 2.033
C -3.509 -1.052 0.947
H 1.850 3.067 0.691
H 0.595 -2.109 3.657
N -2.950 -0.699 -1.810
H -0.712 -1.281 -0.329
H -2.699 0.776 -4.683
C 2.171 1.779 -1.001
H -4.555 -0.877 0.673
H -3.105 -2.233 -0.506
C 2.622 2.385 0.320
H 1.990 2.558 -1.744
H 2.204 -0.184 3.526
H -0.220 -0.577 3.382
H 2.377 -1.233 -2.554
C 1.931 -1.165 -0.418
H -2.411 2.490 -0.953
C -2.740 0.347 -1.020
C 0.901 0.934 -0.864
H 2.978 1.157 -1.400
H 0.904 -2.068 -2.122
H 3.525 2.980 0.174
H 0.068 1.621 -0.688
N -1.342 0.204 1.032
H 3.680 0.647 1.025
O -3.067 -2.298 0.457
C 1.019 -0.122 0.263
H 1.864 -2.148 0.038
C 1.781 -0.625 2.620
N -2.933 -0.534 -3.138
C 2.857 1.290 1.350
H 0.843 1.161 1.967
C -2.545 1.619 -1.586
H 2.509 -1.357 2.257
C 0.455 -1.307 2.930